## Calculated conformers of C=C[C@@H](S/C=C/C1CC1)B(O)O (isolated molecules, atoms numbered as in the SMILES, hydrogens last, ±0.1 kcal/mol)

conformer	shape	energy above the lowest (kcal/mol)
1	C1-C2-C3-S4 112°; C2-C3-S4-C5 -69°; C3-S4-C5-C6 -137°; C5-C6-C7-C8 144°; C2-C3-B10-O11 22°	0.00
2	C1-C2-C3-S4 126°; C2-C3-S4-C5 -70°; C3-S4-C5-C6 -136°; C5-C6-C7-C8 143°; C2-C3-B10-O11 26°	0.48
3	C1-C2-C3-S4 127°; C2-C3-S4-C5 -62°; C3-S4-C5-C6 -138°; C5-C6-C7-C8 144°; C2-C3-B10-O11 30°	0.99